Enthalpies of homolysis (computed, gas phase, 298.15 K, machine-learned potential, ±0.5 kcal/mol)

C#CCNC(=O)CNC(C)=O:

| bond | radicals formed | enthalpy of homolysis (kcal/mol) |
| --- | --- | --- |
| C-H | [C]#CCNC(=O)CNC(C)=O + hydrogen atom, [H] | 133.2 |
| C-C | [C]#C + [CH2]NC(=O)CNC(C)=O | 115.4 |
| N-H | C#CC[N]C(=O)CNC(C)=O + hydrogen atom, [H] | 110.3 |
| N-H | C#CCNC(=O)C[N]C(C)=O + hydrogen atom, [H] | 108.9 |
| C-N | C#CC[NH] + CC(=O)NC[C]=O | 99.7 |
| C-H | C#CCNC(=O)CNC([CH2])=O + hydrogen atom, [H] | 98.6 |
| C-N | C#CCNC(=O)C[NH] + acetyl radical, C[C]=O | 96.2 |
| C-N | C#CCNC([CH2])=O + CC([NH])=O | 94.0 |
| C-C | C#CCNC(=O)CN[C]=O + methyl radical, [CH3] | 90.0 |
| C-H | C#CCNC(=O)[CH]NC(C)=O + hydrogen atom, [H] | 85.2 |
| C-N | C#C[CH2] + CC(=O)NCC([NH])=O | 84.3 |
| C-C | C#CCN[C]=O + [CH2]NC(C)=O | 83.6 |
| C-H | C#C[CH]NC(=O)CNC(C)=O + hydrogen atom, [H] | 81.9 |

C#CCNC(=O)COC(C)=O:

| bond | radicals formed | enthalpy of homolysis (kcal/mol) |
| --- | --- | --- |
| C-H | [C]#CCNC(=O)COC(C)=O + hydrogen atom, [H] | 134.0 |
| C-C | [C]#C + [CH2]NC(=O)COC(C)=O | 115.9 |
| N-H | C#CC[N]C(=O)COC(C)=O + hydrogen atom, [H] | 108.8 |
| C-H | C#CCNC(=O)COC([CH2])=O + hydrogen atom, [H] | 98.6 |
| C-O | C#CCNC(=O)C[O] + acetyl radical, C[C]=O | 98.2 |
| C-N | C#CC[NH] + CC(=O)OC[C]=O | 97.9 |
| C-C | C#CCNC(=O)CO[C]=O + methyl radical, [CH3] | 95.2 |
| C-H | C#CCNC(=O)[CH]OC(C)=O + hydrogen atom, [H] | 92.9 |
| C-C | C#CCN[C]=O + [CH2]OC(C)=O | 86.6 |
| C-O | C#CCNC([CH2])=O + CC([O])=O | 84.2 |
| C-N | C#C[CH2] + CC(=O)OCC([NH])=O | 83.7 |
| C-H | C#C[CH]NC(=O)COC(C)=O + hydrogen atom, [H] | 82.5 |

C#CCNC(=O)CSC:

| bond | radicals formed | enthalpy of homolysis (kcal/mol) |
| --- | --- | --- |
| C-H | [C]#CCNC(=O)CSC + hydrogen atom, [H] | 133.4 |
| C-C | [C]#C + [CH2]NC(=O)CSC | 116.0 |
| N-H | C#CC[N]C(=O)CSC + hydrogen atom, [H] | 109.6 |
| C-N | C#CC[NH] + CSC[C]=O | 98.5 |
| C-H | C#CCNC(=O)CS[CH2] + hydrogen atom, [H] | 95.2 |
| C-H | C#CCNC(=O)[CH]SC + hydrogen atom, [H] | 89.5 |
| C-N | C#C[CH2] + CSCC([NH])=O | 84.1 |
| C-H | C#C[CH]NC(=O)CSC + hydrogen atom, [H] | 82.2 |
| C-C | C#CCN[C]=O + [CH2]SC | 81.9 |
| C-S | C#CCNC(=O)C[S] + methyl radical, [CH3] | 74.8 |
| C-S | C#CCNC([CH2])=O + C[S] | 71.0 |

C#CCNC(=O)Cc1ccc(C#N)cc1:

| bond | radicals formed | enthalpy of homolysis (kcal/mol) |
| --- | --- | --- |
| C-H | [C]#CCNC(=O)Cc1ccc(C#N)cc1 + hydrogen atom, [H] | 133.8 |
| C-C | C#CCNC(=O)Cc1cc[c]cc1 + [C]#N | 133.4 |
| C-C | [C]#C + [CH2]NC(=O)Cc1ccc(C#N)cc1 | 117.0 |
| C-H | C#CCNC(=O)Cc1c[c]c(C#N)cc1 + hydrogen atom, [H] | 114.6 |
| C-H | C#CCNC(=O)Cc1[c]cc(C#N)cc1 + hydrogen atom, [H] | 113.6 |
| N-H | C#CC[N]C(=O)Cc1ccc(C#N)cc1 + hydrogen atom, [H] | 108.9 |
| C-C | C#CCNC([CH2])=O + N#Cc1cc[c]cc1 | 100.0 |
| C-N | C#CC[NH] + N#Cc1ccc(C[C]=O)cc1 | 97.8 |
| C-H | C#CCNC(=O)[CH]c1ccc(C#N)cc1 + hydrogen atom, [H] | 85.3 |
| C-N | C#C[CH2] + N#Cc1ccc(CC([NH])=O)cc1 | 83.4 |
| C-H | C#C[CH]NC(=O)Cc1ccc(C#N)cc1 + hydrogen atom, [H] | 83.1 |
| C-C | C#CCN[C]=O + [CH2]c1ccc(C#N)cc1 | 75.3 |